**Conformers, computed (isolated molecules, atoms numbered as in the SMILES, hydrogens last, from a machine-learned potential, ±0.4 kJ/mol)**

CO[C@@H](C)N1CCN(C(F)(F)F)[C@@H]1S(=O)(=O)c1cnnnc1:

conformer: shape, relative energy (kJ/mol)
1: C1-O2-C3-C4 75°; O2-C3-N5-C6 -64°; C7-N8-C9-F10 -61°; N8-C13-S14-O15 -167°; C13-S14-C17-C18 -87°, 0.00
2: C1-O2-C3-C4 74°; O2-C3-N5-C6 -67°; C7-N8-C9-F10 -61°; N8-C13-S14-O15 -50°; C13-S14-C17-C18 -89°, 2.64
3: C1-O2-C3-C4 72°; O2-C3-N5-C6 -57°; C7-N8-C9-F10 61°; N8-C13-S14-O15 -61°; C13-S14-C17-C18 -88°, 8.49
4: C1-O2-C3-C4 160°; O2-C3-N5-C6 174°; C7-N8-C9-F10 59°; N8-C13-S14-O15 -178°; C13-S14-C17-C18 85°, 12.31
5: C1-O2-C3-C4 67°; O2-C3-N5-C6 -79°; C7-N8-C9-F10 -177°; N8-C13-S14-O15 168°; C13-S14-C17-C18 95°, 19.54

CO[C@@H](C)N1CCN(C(F)(F)F)[C@H]1S(=O)(=O)c1cnnnc1:

1: C1-O2-C3-C4 72°; O2-C3-N5-C6 68°; C7-N8-C9-F10 -177°; N8-C13-S14-O15 -61°; C13-S14-C17-C18 85°, 0.00
2: C1-O2-C3-C4 167°; O2-C3-N5-C6 -55°; C7-N8-C9-F10 -57°; N8-C13-S14-O15 56°; C13-S14-C17-C18 82°, 2.73
3: C1-O2-C3-C4 79°; O2-C3-N5-C6 179°; C7-N8-C9-F10 -177°; N8-C13-S14-O15 54°; C13-S14-C17-C18 -86°, 5.85
4: C1-O2-C3-C4 163°; O2-C3-N5-C6 160°; C7-N8-C9-F10 -64°; N8-C13-S14-O15 64°; C13-S14-C17-C18 -93°, 5.94

O=C(O)/C=C/[C@@H]1C[C@@H]1[C@@H]1CO1:

1: O1-C2-O3-H12 0°; O1-C2-C4-C5 -1°; C4-C5-C6-C7 -147°; C7-C8-C9-C10 55°, 0.00
2: O1-C2-O3-H12 0°; O1-C2-C4-C5 179°; C4-C5-C6-C7 -147°; C7-C8-C9-C10 55°, 0.04
3: O1-C2-O3-H12 0°; O1-C2-C4-C5 0°; C4-C5-C6-C7 -150°; C7-C8-C9-C10 176°, 5.30
4: O1-C2-O3-H12 0°; O1-C2-C4-C5 180°; C4-C5-C6-C7 -151°; C7-C8-C9-C10 176°, 7.12
5: O1-C2-O3-H12 0°; O1-C2-C4-C5 -2°; C4-C5-C6-C7 8°; C7-C8-C9-C10 67°, 8.27

O=C(O)/C=C\[C@@H]1C[C@@H]1[C@@H]1CO1:

1: O1-C2-O3-H12 0°; O1-C2-C4-C5 -2°; C4-C5-C6-C7 -150°; C7-C8-C9-C10 55°, 0.00
2: O1-C2-O3-H12 0°; O1-C2-C4-C5 178°; C4-C5-C6-C7 -152°; C7-C8-C9-C10 56°, 6.80
3: O1-C2-O3-H12 0°; O1-C2-C4-C5 -2°; C4-C5-C6-C7 -154°; C7-C8-C9-C10 176°, 8.92